Conformers, computed (gas phase, atoms numbered as in the SMILES, hydrogens last, from a machine-learned potential, ±0.1 kcal/mol):

C=C[C@H](O/C=C/N)OC(F)(F)F

conformer: shape | ΔE (kcal/mol)
1: C1-C2-C3-O4 -128°; C2-C3-O4-C5 172°; C3-O4-C5-C6 -127°; C5-C6-N7-H19 142°; C2-C3-O8-C9 -107° | 0.00
2: C1-C2-C3-O4 -9°; C2-C3-O4-C5 168°; C3-O4-C5-C6 131°; C5-C6-N7-H19 16°; C2-C3-O8-C9 -113° | 0.04
3: C1-C2-C3-O4 127°; C2-C3-O4-C5 169°; C3-O4-C5-C6 -124°; C5-C6-N7-H19 142°; C2-C3-O8-C9 -112° | 0.39
4: C1-C2-C3-O4 -20°; C2-C3-O4-C5 -68°; C3-O4-C5-C6 -146°; C5-C6-N7-H19 -15°; C2-C3-O8-C9 -157° | 0.72
5: C1-C2-C3-O4 -125°; C2-C3-O4-C5 163°; C3-O4-C5-C6 10°; C5-C6-N7-H19 -12°; C2-C3-O8-C9 -87° | 1.13

C=C[C@H](O/C=C\N)OC(F)(F)F

1: C1-C2-C3-O4 -18°; C2-C3-O4-C5 -63°; C3-O4-C5-C6 141°; C5-C6-N7-H19 152°; C2-C3-O8-C9 -160° | 0.00
2: C1-C2-C3-O4 -126°; C2-C3-O4-C5 170°; C3-O4-C5-C6 -137°; C5-C6-N7-H19 -148°; C2-C3-O8-C9 -107° | 0.15
3: C1-C2-C3-O4 135°; C2-C3-O4-C5 -57°; C3-O4-C5-C6 178°; C5-C6-N7-H19 20°; C2-C3-O8-C9 -151° | 0.16
4: C1-C2-C3-O4 -128°; C2-C3-O4-C5 170°; C3-O4-C5-C6 168°; C5-C6-N7-H19 18°; C2-C3-O8-C9 -108° | 0.54
5: C1-C2-C3-O4 -117°; C2-C3-O4-C5 79°; C3-O4-C5-C6 123°; C5-C6-N7-H19 18°; C2-C3-O8-C9 -171° | 1.22

C=C[C@H](O/C=C/N)[N+](=O)[O-]

1: C1-C2-C3-O4 -135°; C2-C3-O4-C5 172°; C3-O4-C5-C6 3°; C5-C6-N7-H17 -12°; C2-C3-N8-O9 79° | 0.00
2: C1-C2-C3-O4 -137°; C2-C3-O4-C5 171°; C3-O4-C5-C6 112°; C5-C6-N7-H17 -149°; C2-C3-N8-O9 -96° | 0.03
3: C1-C2-C3-O4 -138°; C2-C3-O4-C5 174°; C3-O4-C5-C6 -113°; C5-C6-N7-H17 144°; C2-C3-N8-O9 93° | 0.26
4: C1-C2-C3-O4 -3°; C2-C3-O4-C5 168°; C3-O4-C5-C6 10°; C5-C6-N7-H17 15°; C2-C3-N8-O9 -85° | 0.66

C=C[C@H](O/C=C\N)[N+](=O)[O-]

1: C1-C2-C3-O4 -138°; C2-C3-O4-C5 168°; C3-O4-C5-C6 123°; C5-C6-N7-H17 146°; C2-C3-N8-O9 85° | 0.00
2: C1-C2-C3-O4 -140°; C2-C3-O4-C5 172°; C3-O4-C5-C6 -136°; C5-C6-N7-H17 17°; C2-C3-N8-O9 -84° | 0.71
3: C1-C2-C3-O4 138°; C2-C3-O4-C5 -39°; C3-O4-C5-C6 117°; C5-C6-N7-H17 153°; C2-C3-N8-O9 -83° | 1.53
4: C1-C2-C3-O4 -126°; C2-C3-O4-C5 -39°; C3-O4-C5-C6 120°; C5-C6-N7-H17 19°; C2-C3-N8-O9 -82° | 1.92
5: C1-C2-C3-O4 -129°; C2-C3-O4-C5 74°; C3-O4-C5-C6 143°; C5-C6-N7-H17 150°; C2-C3-N8-O9 -100° | 3.29

C=C[C@H](O/C=C\N)[Si](C)(C)C

1: C1-C2-C3-O4 12°; C2-C3-O4-C5 76°; C3-O4-C5-C6 162°; C5-C6-N7-H18 -144°; C2-C3-Si8-C9 -175° | 0.00
2: C1-C2-C3-O4 12°; C2-C3-O4-C5 76°; C3-O4-C5-C6 162°; C5-C6-N7-H18 19°; C2-C3-Si8-C9 -174° | 0.08
3: C1-C2-C3-O4 -138°; C2-C3-O4-C5 68°; C3-O4-C5-C6 156°; C5-C6-N7-H18 -144°; C2-C3-Si8-C9 177° | 0.52
4: C1-C2-C3-O4 6°; C2-C3-O4-C5 135°; C3-O4-C5-C6 140°; C5-C6-N7-H18 22°; C2-C3-Si8-C9 -178° | 0.86

C=C[C@H](O/C=C/N)c1ccccc1

1: C1-C2-C3-O4 -125°; C2-C3-O4-C5 167°; C3-O4-C5-C6 2°; C5-C6-N7-H20 -8°; C2-C3-C8-C9 -89° | 0.00
2: C1-C2-C3-O4 133°; C2-C3-O4-C5 168°; C3-O4-C5-C6 -129°; C5-C6-N7-H20 14°; C2-C3-C8-C9 79° | 0.34
3: C1-C2-C3-O4 -121°; C2-C3-O4-C5 69°; C3-O4-C5-C6 127°; C5-C6-N7-H20 -140°; C2-C3-C8-C9 -75° | 0.60
4: C1-C2-C3-O4 -134°; C2-C3-O4-C5 74°; C3-O4-C5-C6 1°; C5-C6-N7-H20 130°; C2-C3-C8-C9 -88° | 0.96